Geometry (computed, isolated molecules, Å, at the energy minimum):

CN([C@H]1CC[C@H]2CCCCCC[C@H]21)[C@@H]1c2c[nH]c(O)c2[C@@H]1O, C18H28N2O2

Rotational constants (GHz): 0.654, 0.141, 0.128

50
CN([C@H]1CC[C@H]2CCCCCC[C@H]21)[C@@H]1c2c[nH]c(O)c2[C@@H]1O
N 1.00 -0.05 1.20
H 2.40 -0.51 4.14
H -0.26 -1.78 6.52
H -1.64 0.84 -0.10
N -0.67 -3.49 3.95
H -0.12 1.17 -5.24
C 1.43 -0.49 3.66
H -0.14 -2.62 0.04
H 2.97 0.39 0.53
O 0.92 0.81 3.80
H -1.20 -2.41 -2.07
H -0.63 4.27 -2.40
C -0.20 -2.51 4.78
H -2.17 -1.08 -1.45
C -0.50 -1.61 -0.14
H -1.84 3.27 -0.77
C 0.22 0.48 -1.14
H -1.08 -0.62 -4.22
H -1.29 -4.22 4.26
H -2.25 2.12 -2.01
H 0.60 3.10 -2.03
H 0.97 1.16 -3.87
C 0.50 -1.64 3.99
C 0.44 -2.12 2.67
H -1.55 2.85 -4.18
H 0.09 3.40 -4.46
H 2.39 -1.49 1.87
C -1.15 -1.46 -1.53
C -0.28 -0.44 -2.27
H 1.55 -1.08 -0.54
C 0.66 -0.59 -0.12
C -0.27 -3.28 2.63
H 1.08 1.06 -1.49
H 0.62 -0.96 -2.63
C -1.41 2.52 -1.43
O -0.51 -2.60 6.10
H -0.34 1.91 0.32
H -1.21 -1.38 0.66
C 1.42 -1.06 2.16
H 1.83 1.74 0.46
H -1.92 0.56 -3.25
C -0.82 1.42 -0.53
C 2.13 0.87 1.04
H 2.46 1.22 2.02
H -0.57 -3.97 1.86
H 0.28 0.91 3.09
C -0.43 3.20 -2.40
C -0.08 1.29 -4.15
C -0.52 2.73 -3.85
C -0.92 0.19 -3.50

C=CCN(C/C=N/O)[C@H](C)[C@](CO)(c1ccc(N)cc1)[C@@H](S)NO, C16H26N4O3S

Rotational constants (GHz): 0.288, 0.191, 0.158

50
C=CCN(C/C=N/O)[C@H](C)[C@](CO)(c1ccc(N)cc1)[C@@H](S)NO
H -0.86 -0.99 -3.01
C 1.01 -1.50 0.75
H 0.55 -0.84 1.48
O 3.18 -2.51 0.57
H 2.79 0.46 4.69
H 3.42 -2.20 -0.32
C -1.56 1.90 2.43
H -1.29 1.50 -0.69
H 1.73 0.80 -2.70
N -5.08 -0.97 -1.36
C -3.13 -0.93 0.08
H 1.18 -2.73 -1.62
H 0.92 -1.38 -2.73
H 1.33 2.32 -1.92
C -1.68 2.36 1.19
C 1.12 0.60 -0.64
C -3.70 -0.93 -1.20
O 2.75 -1.37 -1.80
C 1.38 2.26 1.12
H -1.38 -0.91 1.25
H 1.92 2.90 0.40
C 0.64 -0.90 -0.64
S 0.31 -3.18 1.03
C 2.38 1.50 1.95
C 1.34 -1.66 -1.77
H -5.60 -0.59 -0.59
N 0.45 1.36 0.44
H 2.17 0.54 -0.37
C -0.75 2.08 0.05
H -3.77 -0.90 0.95
C 1.04 1.27 -2.01
H 3.28 1.09 1.52
C -0.87 -0.98 -0.85
H 0.04 1.24 -2.43
H -2.53 2.98 0.93
C -1.75 -0.95 0.24
N 2.09 1.30 3.18
N 2.43 -1.40 1.06
C -2.84 -0.96 -2.29
O 3.09 0.51 3.78
H -0.50 3.04 -0.44
H -3.25 -0.98 -3.29
H 0.80 2.90 1.78
H -2.30 2.14 3.18
H -0.72 1.28 2.73
H 2.54 -1.48 2.07
H 3.10 -1.72 -2.62
H 1.49 -3.78 0.84
H -5.41 -0.61 -2.24
C -1.46 -0.98 -2.12